Calculated bond lengths and angles of CS[C@H]1C[C@H](C(N)=O)CCC1=O (isolated molecules, atoms numbered as in the SMILES, hydrogens last):

| bond | length (Å) |
| --- | --- |
| C1-S2 | 1.802 |
| S2-C3 | 1.821 |
| C3-C4 | 1.527 |
| C4-C5 | 1.529 |
| C5-C6 | 1.518 |
| C6-N7 | 1.358 |
| C6=O8 | 1.216 |
| C5-C9 | 1.529 |
| C9-C10 | 1.528 |
| C10-C11 | 1.511 |
| C11=O12 | 1.213 |
| C11-C3 | 1.516 |
| C1-H13 | 1.087 |
| C1-H14 | 1.087 |
| C1-H15 | 1.087 |
| C3-H16 | 1.090 |
| C4-H17 | 1.092 |
| C4-H18 | 1.091 |
| C5-H19 | 1.094 |
| N7-H20 | 1.001 |
| N7-H21 | 1.004 |
| C9-H22 | 1.092 |
| C9-H23 | 1.091 |
| C10-H24 | 1.093 |
| C10-H25 | 1.088 |

| angle | value (degrees) |
| --- | --- |
| C1-S2-C3 | 99.5 |
| S2-C3-C4 | 109.6 |
| S2-C3-C11 | 107.6 |
| C4-C3-C11 | 112.7 |
| C3-C4-C5 | 112.6 |
| C4-C5-C6 | 108.7 |
| C4-C5-C9 | 109.7 |
| C6-C5-C9 | 109.4 |
| C5-C6-N7 | 115.8 |
| C5-C6-O8 | 121.8 |
| N7-C6-O8 | 122.4 |
| C5-C9-C10 | 111.2 |
| C9-C10-C11 | 112.1 |
| C10-C11-O12 | 122.6 |